**Geometry, calculated (gas phase, Å, at the energy minimum)**

48
C15H27FO4S
H 1.502 -1.598 0.549
H 1.934 -1.812 -4.741
H 0.734 -3.858 0.304
O -0.941 2.770 -1.026
H 1.014 -2.124 2.124
H -1.391 0.819 0.209
H 2.059 1.413 -1.540
O 1.407 -1.889 -3.945
H -0.240 2.133 3.400
C 0.337 0.398 2.251
H -1.450 -0.765 -0.498
C -0.770 -0.038 -0.046
F 2.672 0.114 1.853
H 0.886 2.544 0.502
H -0.558 -2.899 -0.395
C -0.677 1.480 2.641
C -1.571 -1.120 2.007
C 0.411 -0.787 -2.141
H 1.897 1.772 2.643
C 0.626 -1.870 1.134
C -0.028 -3.113 0.532
H -0.563 -1.132 -2.491
H 0.575 -0.158 3.167
C 1.612 0.885 -0.697
H 2.242 0.013 -0.520
H 0.831 -1.613 -1.566
H 0.900 0.127 -4.049
H -1.284 -1.625 2.941
C -0.292 -0.643 1.290
H -2.112 -1.831 1.386
H -0.736 -3.573 1.219
C 1.313 -0.597 -3.348
H 2.300 -0.245 -3.042
C 1.641 1.066 1.850
C -1.997 1.173 -2.770
O 0.353 2.231 -3.064
H -1.735 0.472 -3.556
C -1.938 0.848 3.197
O -2.487 -0.084 2.285
H -0.932 2.107 1.785
H -2.634 0.716 -2.017
C 1.677 1.795 0.525
H 2.623 2.336 0.487
H -1.713 0.340 4.144
S -0.529 1.804 -2.010
H -2.485 2.049 -3.190
C 0.231 0.380 -1.151
H -2.710 1.592 3.379

Structure: CC[C@@]12COCC[C@@H]1[C@@H](F)CC[C@](CCO)(S(C)(=O)=O)C2

48
C15H27FO4S
C -1.472 0.523 -2.060
C -2.640 -0.026 -2.876
C -3.061 2.066 0.219
H 0.500 1.200 -0.966
H 0.158 1.214 4.025
F 1.775 -0.510 -1.907
H -3.382 2.228 -0.806
H -0.552 0.286 -2.599
H 1.588 -0.370 2.816
H 4.181 -0.168 -0.385
O -2.274 0.170 1.814
H 2.501 1.285 -0.468
C 0.010 0.802 -0.078
H -0.385 1.946 2.534
H -2.726 -1.109 -2.759
C 3.061 -1.505 0.901
H 1.002 -1.961 0.923
H -0.344 1.679 0.466
H -2.422 0.168 -3.926
S -2.657 0.359 0.443
H -2.217 2.693 0.488
H 0.036 -3.165 -1.245
O -3.879 0.605 -2.617
H 3.453 -2.404 0.421
C 0.448 1.416 2.994
H 1.996 2.163 0.982
H -4.222 0.217 -1.804
H 2.164 -2.376 -1.356
C 1.451 -1.599 -1.077
H -1.539 1.613 -2.058
C 0.047 -2.085 -1.403
H -3.884 2.235 0.911
H 4.967 -0.530 1.164
C 1.631 -1.240 0.392
H -0.975 -1.808 0.475
H 3.027 -1.709 1.971
H -0.126 -1.932 -2.470
C 0.756 0.101 2.291
C 4.008 -0.344 0.684
C -1.089 -1.504 -0.566
O 3.475 0.827 1.275
H 1.315 2.075 3.022
C -1.220 0.022 -0.618
O -3.776 -0.408 -0.055
H -0.103 -0.562 2.392
H -2.025 -1.949 -0.903
C 2.290 1.186 0.602
C 1.132 0.182 0.798

Structure: CC[C@@]12COCC[C@@H]1[C@H](F)CC[C@@](CCO)(S(C)(=O)=O)C2

48
C15H27FO4S
H -0.541 4.189 0.361
H 0.436 -3.537 0.175
H 1.744 -0.263 0.050
H -0.485 -1.972 2.276
H -2.322 -0.270 -0.439
C -1.249 3.032 1.710
H -0.510 3.466 2.384
C 3.165 1.827 0.322
C 0.108 1.624 -0.987
H -1.577 -3.774 0.806
H -0.124 -1.568 -3.219
H -0.748 1.073 2.352
O 1.949 -2.513 -0.760
H 2.140 -2.625 -2.764
C 0.316 1.265 0.489
C 0.836 -0.182 0.649
S 1.666 2.324 1.123
H -2.644 -3.032 1.986
H 1.537 -2.606 1.208
H 0.112 2.704 -1.102
C -0.898 1.577 1.396
O 1.812 2.056 2.527
O -1.418 3.845 0.564
C 1.334 -2.612 -2.034
H 3.034 1.843 -0.757
H 1.133 -0.316 1.693
H -1.027 1.145 -2.725
C -1.051 -1.723 1.373
H 3.480 0.852 0.678
C 0.984 -2.593 0.268
H -1.768 1.127 0.921
C -0.645 -1.386 -1.139
H 0.971 1.250 -1.539
H -1.222 -2.313 -1.220
C -1.180 1.117 -1.645
O 1.422 3.681 0.692
H -1.986 1.817 -1.427
F -2.512 -0.663 -2.378
H 3.880 2.591 0.619
H -2.752 -2.566 0.299
C -0.014 -1.418 0.269
C 0.391 -1.448 -2.264
C -1.674 -0.285 -1.316
C -2.056 -2.838 1.091
H -2.204 3.024 2.235
H -1.609 -0.824 1.621
H 0.788 -3.562 -2.102
H 0.980 -0.534 -2.323

Structure: CC[C@@]12COCC[C@@H]1[C@H](F)CC[C@](CCO)(S(C)(=O)=O)C2

23
C8H10F4O
F 0.510 -1.424 3.219
H 1.244 -1.271 0.711
H 0.676 2.461 0.318
C -0.189 1.129 -1.136
O 1.126 2.709 -2.381
H -0.845 -0.579 -2.320
C 0.214 1.921 -2.353
C -0.642 -1.185 -0.286
C 0.695 1.401 0.069
H -1.686 -0.968 -0.045
C 0.231 -0.928 0.934
F -0.143 -3.037 1.962
F -0.579 -2.524 -0.645
H -0.761 0.874 1.564
H 1.728 1.161 -0.190
H -1.223 1.424 -0.911
C 0.244 0.569 1.262
C -0.230 -1.721 2.141
H 0.898 0.744 2.114
C -0.190 -0.363 -1.475
F -1.506 -1.444 2.453
H 0.820 -0.679 -1.747
H -0.391 1.729 -3.259

Structure: O=C[C@@H]1CC[C@@H](C(F)(F)F)[C@H](F)C1